Isomers, calculated (isolated molecules, 298.15 K, machine-learned potential, ±1.3 kJ/mol):

C14H21N5O:

{"isomer": "OCC[C@H]1NCN[C@H]2[C@H]1NC[C@H]2/C=N/c1ccncc1", "relative_enthalpy_kj_per_mol": 15}
{"isomer": "OCC[C@H]1NCN[C@H]2[C@H]1NC[C@H]2/C=N\\c1ccncc1", "relative_enthalpy_kj_per_mol": 11}
{"isomer": "OCC[C@H]1NCN[C@H]2[C@@H]1NC[C@@H]2/C=N\\c1ccncc1", "relative_enthalpy_kj_per_mol": 2}
{"isomer": "OCC[C@H]1NCN[C@H]2[C@H]1NC[C@@H]2/C=N/c1ccncc1", "relative_enthalpy_kj_per_mol": 0}

C10H17N5O3S5:

{"isomer": "CS[C@H]1[C@@H](O[C@H]2C[C@@H](S)CN2)c2n[nH]nc2S[C@]1(S)S(N)(=O)=O", "relative_enthalpy_kj_per_mol": 29}
{"isomer": "CS[C@H]1[C@@H](O[C@H]2C[C@@H](S)CN2)c2n[nH]nc2S[C@@]1(S)S(N)(=O)=O", "relative_enthalpy_kj_per_mol": 23}
{"isomer": "CS[C@H]1[C@H](O[C@@H]2C[C@H](S)CN2)c2n[nH]nc2S[C@]1(S)S(N)(=O)=O", "relative_enthalpy_kj_per_mol": 14}
{"isomer": "CS[C@H]1[C@H](O[C@H]2C[C@H](S)CN2)c2n[nH]nc2S[C@]1(S)S(N)(=O)=O", "relative_enthalpy_kj_per_mol": 0}